## Heats of reaction (computed, isolated molecules, 298.15 K, machine-learned potential, ±0.6 kcal/mol)

| reaction | reaction enthalpy (kcal/mol) | Gibbs energy of reaction (kcal/mol) |
| --- | --- | --- |
| O=C1OCCC1C1CO1 + ClCl → O=C1OCCC1C1OC1Cl + Cl | -30.3 | -30.0 |
| O=C1OCCC1C1CO1 + O → O=C1OCCC1C(O)CO | -26.5 | -15.5 |
| O=C1OCCC1C1CO1 + ClCl → O=C1OC(Cl)CC1C1CO1 + Cl | -31.0 | -30.5 |
| CC(C)(C)CN=CCO + [H][H] → CC(C)(C)CNCCO | -19.0 | -10.0 |
| CC(C)(C)CN=CCO → CC(C)(C)CN=CC=O + [H][H] | 20.1 | 11.2 |
| CC(C)(C)CN=CCO + C → CC(C)(C)C + CN=CCO | 4.4 | 3.9 |
| CC(C)(C)CN=CCO + ClCl → CC(C)(C)C(Cl)N=CCO + Cl | -31.9 | -31.1 |
| CC(C)(C)CN=CCO + ClCl → CC(C)(C)CN=CC(O)Cl + Cl | -32.9 | -32.0 |
| CC(C)(C)CN=CCO + C → CC(C)C + CCN=CCO | 5.6 | 3.6 |